**Reaction energies (computed, gas phase, 298.15 K, ±0.5 kcal/mol)**

reaction	heat of reaction (kcal/mol)	Gibbs energy of reaction (kcal/mol)
CSC(=O)CCO + methane (C) → CCC(=O)SC + methanol (CO)	7.3	4.5
CSC(=O)CCO → CSC(=O)CC=O + hydrogen ([H][H])	20.6	11.2
CSC(=O)CCO + chlorine (ClCl) → O=C(CCO)SCCl + hydrogen chloride (Cl)	-24.8	-24.1
CSC(=O)CCO + chlorine (ClCl) → CSC(=O)C(Cl)CO + hydrogen chloride (Cl)	-26.5	-25.5